**Enthalpies of isomers (computed, gas phase, 298.15 K)**

**C7H12FNS (±1.9 kJ/mol)**

isomer	enthalpy above the lowest of these (kJ/mol)
F[C@H]1SC[C@@H]2CCNC[C@H]21	0.0
F[C@]12NCCCC[C@H]1CS2	36.8

**C12H18 (±0.9 kJ/mol)**

isomer	enthalpy above the lowest of these (kJ/mol)
C=C(C)[C@H]1C[C@H]1/C=C/C1CCC1	0.0
C=C(C)[C@H]1C[C@@H]1/C=C\C1CCC1	9.0
C=C(C)[C@H]1C[C@@H]1/C=C/C1CCC1	3.9
C=C(C)[C@H]1C[C@H]1/C=C\C1CCC1	10.0

**C6H11B2N5O7 (±1.3 kJ/mol)**

isomer	enthalpy above the lowest of these (kJ/mol)
NC(=O)c1ncn([C@H](C(N)=O)[C@@H](O)B(O)OB(O)O)n1	0.0
NC(=O)c1ncn([C@H](C(N)=O)[C@H](O)B(O)OB(O)O)n1	11.9

**C3H4N2O3 (±0.8 kJ/mol)**

isomer	enthalpy above the lowest of these (kJ/mol)
NC(=O)/C=C/[N+](=O)[O-]	0.0
NC(=O)/C=C\[N+](=O)[O-]	18.3

**C16H29N3 (±1.2 kJ/mol)**

isomer	enthalpy above the lowest of these (kJ/mol)
C1C[C@H]2CNCC[C@@]2(CN[C@]23CCC[C@H]2CCN3)C1	0.0
C1C[C@H]2CNCC[C@]2(CN[C@@]23CCC[C@@H]2CCN3)C1	9.4
C1C[C@H]2CNCC[C@]2(CN[C@]23CCC[C@@H]2CCN3)C1	58.6
C1C[C@H]2CNCC[C@]2(CN[C@@]23CCC[C@H]2CCN3)C1	60.9

**C10H10Cl2F5NO5S (±1.4 kJ/mol)**

isomer	enthalpy above the lowest of these (kJ/mol)
NS(=O)(=O)[C@H]1C[C@@](Cl)(C#COC(F)(F)F)C[C@@]1(Cl)OCOC(F)F	0.0
NS(=O)(=O)[C@H]1C[C@](Cl)(C#COC(F)(F)F)C[C@]1(Cl)OCOC(F)F	7.4
NS(=O)(=O)[C@H]1C[C@@](Cl)(C#COC(F)(F)F)C[C@]1(Cl)OCOC(F)F	5.6
NS(=O)(=O)[C@H]1C[C@](Cl)(C#COC(F)(F)F)C[C@@]1(Cl)OCOC(F)F	3.3

**C5H7FO2 (±0.8 kJ/mol)**

isomer	enthalpy above the lowest of these (kJ/mol)
FC[C@H]1O[C@@H]1[C@@H]1CO1	0.0
FC[C@H]1O[C@@H]1[C@H]1CO1	0.1
FC[C@H]1O[C@H]1[C@H]1CO1	3.3
FC[C@H]1O[C@H]1[C@@H]1CO1	5.7

**C6H13N7O2 (±1 kJ/mol)**

isomer	enthalpy above the lowest of these (kJ/mol)
NCCN[C@H]1NC[C@H](Oc2nnno2)N1	0.0
NCCN[C@H]1NC[C@@H](Oc2nnno2)N1	9.2